Conformers (calculated, gas phase, atoms numbered as in the SMILES, hydrogens last, ±0.4 kJ/mol)

**OCCc1nsc(/C(=N/O)[C@@H](O)c2ccccc2)n1**

conformer: shape | energy above the lowest (kJ/mol)
1: H20-O1-C2-C3 67°; O1-C2-C3-C4 -64°; C2-C3-C4-N5 7°; S6-C7-C8-N9 5°; C8-N9-O10-H25 -177°; hydrogen bond O1-H···N5 2.19 Å; hydrogen bond O12-H···N19 2.01 Å | 0.0
2: H20-O1-C2-C3 -67°; O1-C2-C3-C4 65°; C2-C3-C4-N5 -6°; S6-C7-C8-N9 8°; C8-N9-O10-H25 -177°; hydrogen bond O1-H···N5 2.19 Å; hydrogen bond O12-H···N19 2.01 Å | 0.0
3: H20-O1-C2-C3 -66°; O1-C2-C3-C4 65°; C2-C3-C4-N5 -10°; S6-C7-C8-N9 3°; C8-N9-O10-H25 -179°; hydrogen bond O1-H···N5 2.17 Å; hydrogen bond O12-H···O10 2.02 Å | 10.4
4: H20-O1-C2-C3 51°; O1-C2-C3-C4 -71°; C2-C3-C4-N5 -131°; S6-C7-C8-N9 10°; C8-N9-O10-H25 -178°; hydrogen bond O1-H···N19 2.10 Å; hydrogen bond O12-H···O10 2.01 Å | 11.7
5: H20-O1-C2-C3 51°; O1-C2-C3-C4 -69°; C2-C3-C4-N5 -129°; S6-C7-C8-N9 -2°; C8-N9-O10-H25 177°; hydrogen bond O1-H···N19 2.07 Å; hydrogen bond O12-H···O10 1.99 Å | 13.2

**CCc1cc(C(C)=O)[nH]n1**

1: C1-C2-C3-C4 88°; C4-C5-C6-C7 0° | 0.0
2: C1-C2-C3-C4 88°; C4-C5-C6-C7 180° | 13.6

**N#C/C=C\CO**

1: C3-C4-C5-O6 126°; C4-C5-O6-H11 -68° | 0.0
2: C3-C4-C5-O6 -141°; C4-C5-O6-H11 -175° | 2.3
3: C3-C4-C5-O6 130°; C4-C5-O6-H11 79° | 5.9
4: C3-C4-C5-O6 -1°; C4-C5-O6-H11 179° | 12.1

**C1CC[C@@H]2CC[C@H]3OCC[C@@H]3CC[C@H]2C1**

1: C5 on C4 equatorial; C13 on C14 equatorial | 0.0
2: C5 on C4 equatorial; C13 on C14 equatorial | 14.6
3: differs in other angles | 22.0
4: differs in other angles | 25.1
5: differs in other angles | 30.2

**C1CC[C@@H]2CC[C@H]3OCC[C@H]3CC[C@H]2C1**

1: C5 on C4 equatorial; C13 on C14 equatorial | 0.0
2: C5 on C4 equatorial; C13 on C14 equatorial | 14.0
3: differs in other angles | 19.6
4: differs in other angles | 20.5
5: differs in other angles | 24.3

**C1CC[C@H]2CC[C@@H]3CCO[C@H]3CC[C@H]2C1**

1: C5 on C4 axial; C13 on C14 equatorial | 0.0
2: C5 on C4 equatorial; C13 on C14 axial | 7.5
3: C5 on C4 equatorial; C13 on C14 axial | 12.1
4: differs in other angles | 20.0
5: differs in other angles | 28.7